## Heats of reaction (computed, gas phase, 298.15 K, machine-learned potential, ±2 kJ/mol)

reaction	type	reaction enthalpy (kJ/mol)	ΔG (kJ/mol)
N#CCC1OCOO1 + methane, C ⇌ hydrogen cyanide, C#N + CCC1OCOO1	exchange of groups with methane	29	27
NC1OCOO1 + chlorine, ClCl ⇌ NC1OOC(Cl)O1 + hydrogen chloride, Cl	chlorination of a saturated carbon	-136	-135
NCC1OCOO1 + chlorine, ClCl ⇌ NCC1OOC(Cl)O1 + hydrogen chloride, Cl	chlorination of a saturated carbon	-133	-132